**Geometry (computed, gas phase, Å, at the energy minimum)**

36
C12H21NOSi
C -0.2844 2.7774 -1.7779
H -0.1235 -0.7804 1.6993
H -0.5384 2.3611 -2.7528
H -0.9624 3.0601 1.2560
H 0.8924 -1.9984 2.0080
H -3.0707 -1.7807 -0.3695
H -1.0454 3.5185 -1.5281
H -0.2897 1.6399 2.0513
N 0.7417 -1.0111 2.1781
H -3.9211 -0.5666 0.5972
C 3.2111 -1.4862 -1.7085
C -1.8197 0.5020 -0.5211
H -2.6814 1.1844 -0.4868
H 1.7350 0.7901 1.8831
C 2.4114 -0.8247 -2.6294
H 3.9828 -2.1665 -2.0410
H -1.8857 -0.0473 -1.4706
O -1.8708 -0.4015 0.5736
C -0.1490 2.3321 1.2222
C 1.4337 0.0538 -2.1765
C 1.2153 0.2968 -0.8112
H 2.7723 -0.5961 2.0972
H 3.6418 -1.7725 0.3695
C 2.0311 -0.3884 0.1132
H -3.8674 -2.7630 1.7850
C 1.8584 -0.2551 1.6100
C 3.0153 -1.2618 -0.3517
C -2.9839 -2.1269 1.7607
H 0.8297 0.5673 -2.9143
C -3.0335 -1.2087 0.5645
H -2.1016 -2.7630 1.7145
H 0.6693 3.2972 -1.8760
H -2.9437 -1.5498 2.6824
Si -0.2037 1.4773 -0.4355
H 0.7856 2.8726 1.3748
H 2.5491 -0.9823 -3.6898
SMILES: CCOC[Si](C)(C)c1ccccc1CN